Calculated conformers (isolated molecules, atoms numbered as in the SMILES, hydrogens last, ±0.004 eV)

**O=C(O)CCC(=S)OCF**

conformer,shape,relative energy (eV)
1,O1-C2-O3-H11 0°; O1-C2-C4-C5 -17°; C2-C4-C5-C6 -68°; C4-C5-C6-S7 -12°; C5-C6-O8-C9 178°,0.000
2,O1-C2-O3-H11 0°; O1-C2-C4-C5 -14°; C2-C4-C5-C6 -69°; C4-C5-C6-S7 -14°; C5-C6-O8-C9 179°,0.018
3,O1-C2-O3-H11 0°; O1-C2-C4-C5 2°; C2-C4-C5-C6 -178°; C4-C5-C6-S7 -102°; C5-C6-O8-C9 -175°,0.059
4,O1-C2-O3-H11 1°; O1-C2-C4-C5 4°; C2-C4-C5-C6 -60°; C4-C5-C6-S7 152°; C5-C6-O8-C9 180°,0.068
5,O1-C2-O3-H11 0°; O1-C2-C4-C5 -5°; C2-C4-C5-C6 178°; C4-C5-C6-S7 107°; C5-C6-O8-C9 179°,0.072

17
O=C(O)CCC(=S)OCF conformer 1, 0.000 eV
O -0.698 -1.145 2.016
C 0.315 -1.607 1.560
O 0.639 -2.908 1.673
C 1.385 -0.827 0.847
C 0.880 0.524 0.390
C -0.151 0.468 -0.703
S -0.533 -0.835 -1.590
O -0.693 1.698 -0.834
C -1.657 1.906 -1.829
F -1.037 2.114 -3.025
H -0.080 -3.327 2.161
H 2.208 -0.696 1.552
H 1.760 -1.423 0.018
H 1.707 1.129 0.011
H 0.441 1.073 1.222
H -2.179 2.814 -1.548
H -2.306 1.041 -1.921

17
O=C(O)CCC(=S)OCF conformer 2, 0.018 eV
O 1.769 -0.713 -1.416
C 0.773 -1.354 -1.625
O 0.800 -2.628 -2.057
C -0.636 -0.847 -1.484
C -0.689 0.466 -0.734
C -0.335 0.366 0.725
S -0.219 -1.007 1.596
O -0.155 1.592 1.214
C 0.169 1.704 2.587
F 0.273 3.033 2.815
H 1.732 -2.867 -2.140
H -1.033 -0.716 -2.492
H -1.235 -1.615 -1.000
H -0.013 1.193 -1.182
H -1.695 0.888 -0.788
H -0.630 1.285 3.195
H 1.123 1.219 2.783

17
O=C(O)CCC(=S)OCF conformer 3, 0.059 eV
O 1.125 2.935 -0.777
C 1.605 1.836 -0.871
O 2.892 1.626 -1.208
C 0.883 0.540 -0.633
C -0.586 0.774 -0.297
C -1.258 -0.536 -0.016
S -2.213 -1.337 -1.053
O -0.907 -0.953 1.224
C -1.342 -2.211 1.659
F -0.515 -3.171 1.156
H 3.285 2.498 -1.342
H 1.394 0.011 0.171
H 0.985 -0.076 -1.527
H -1.088 1.263 -1.125
H -0.661 1.410 0.584
H -2.353 -2.409 1.314
H -1.245 -2.200 2.739

17
O=C(O)CCC(=S)OCF conformer 4, 0.068 eV
O -1.749 0.077 -1.097
C -1.839 -0.419 -0.004
O -2.684 -1.430 0.274
C -1.045 -0.012 1.205
C -0.147 1.182 0.927
C 0.878 0.959 -0.153
S 1.495 2.136 -1.093
O 1.247 -0.323 -0.195
C 2.202 -0.688 -1.172
F 2.368 -2.023 -1.014
H -3.140 -1.639 -0.551
H -1.744 0.220 2.008
H -0.472 -0.879 1.531
H -0.728 2.057 0.648
H 0.401 1.435 1.837
H 3.143 -0.176 -0.987
H 1.812 -0.477 -2.165

**O=Cc1csc(C(F)(F)F)n1**

conformer,shape,relative energy (eV)
1,O1-C2-C3-C4 1°; S5-C6-C7-F8 -59°,0.000
2,O1-C2-C3-C4 -180°; S5-C6-C7-F8 -179°,0.129

13
O=Cc1csc(C(F)(F)F)n1 conformer 1, 0.000 eV
O 1.485 2.422 -2.148
C 1.117 2.095 -1.044
C 0.501 0.785 -0.759
C 0.288 -0.201 -1.684
S -0.443 -1.545 -0.945
C -0.416 -0.696 0.556
C -0.961 -1.324 1.811
F -2.249 -1.648 1.657
F -0.305 -2.454 2.097
F -0.856 -0.508 2.844
N 0.096 0.493 0.519
H 1.215 2.757 -0.171
H 0.528 -0.176 -2.733

13
O=Cc1csc(C(F)(F)F)n1 conformer 2, 0.129 eV
O 2.312 -1.434 1.813
C 1.191 -1.066 2.056
C 0.291 -0.425 1.077
C -0.976 -0.013 1.389
S -1.730 0.681 0.030
C -0.287 0.367 -0.870
C -0.194 0.747 -2.325
F 0.975 0.418 -2.839
F -0.370 2.064 -2.478
F -1.154 0.139 -3.030
N 0.676 -0.202 -0.223
H 0.747 -1.189 3.059
H -1.479 -0.086 2.339